Conformers of COC(=O)/C=C\C=C\O (calculated, isolated molecules, atoms numbered as in the SMILES, hydrogens last, ±0.1 kcal/mol):

conformer: shape | ΔE (kcal/mol)
1: C1-O2-C3-O4 0°; O2-C3-C5-C6 -180°; C5-C6-C7-C8 -180°; C7-C8-O9-H17 0° | 0.00
2: C1-O2-C3-O4 0°; O2-C3-C5-C6 -180°; C5-C6-C7-C8 -180°; C7-C8-O9-H17 180° | 1.98
3: C1-O2-C3-O4 0°; O2-C3-C5-C6 -1°; C5-C6-C7-C8 -180°; C7-C8-O9-H17 0° | 2.18
4: C1-O2-C3-O4 0°; O2-C3-C5-C6 0°; C5-C6-C7-C8 -179°; C7-C8-O9-H17 -180° | 3.49